**Calculated electron affinities of radicals (gas phase, 298.15 K, from a machine-learned potential, ±0.5 kcal/mol)**

{"radical": "O=C1[N]CC1C1CC1", "anion": "O=C1[N-]CC1C1CC1", "electron_affinity_kcal_per_mol": 64.8}
{"radical": "O=C1NC[C]1C1CC1", "anion": "O=C1NC[C-]1C1CC1", "electron_affinity_kcal_per_mol": 34.5}
{"radical": "[C]#CCC(O)CC1CC1", "anion": "[C-]#CCC(O)CC1CC1", "electron_affinity_kcal_per_mol": 75.5}
{"radical": "C#CCC([O])CC1CC1", "anion": "C#CCC([O-])CC1CC1", "electron_affinity_kcal_per_mol": 52.5}
{"radical": "C[N]c1n[nH]cc1O", "anion": "C[N-]c1n[nH]cc1O", "electron_affinity_kcal_per_mol": 34.6}
{"radical": "CNC1=N[N]C=C1O", "anion": "CNc1n[n-]cc1O", "electron_affinity_kcal_per_mol": 47.9}
{"radical": "CNc1n[nH]cc1[O]", "anion": "CNc1n[nH]cc1[O-]", "electron_affinity_kcal_per_mol": 36.1}
{"radical": "[C]#CCNCN", "anion": "[C-]#CCNCN", "electron_affinity_kcal_per_mol": 72.3}
{"radical": "C#CC[N]CN", "anion": "C#CC[N-]CN", "electron_affinity_kcal_per_mol": 28.2}
{"radical": "C#CCNC[NH]", "anion": "C#CCNC[NH-]", "electron_affinity_kcal_per_mol": 27.6}
{"radical": "COC(=N)CC[NH]", "anion": "COC(=N)CC[NH-]", "electron_affinity_kcal_per_mol": 29.3}
{"radical": "[O]COCn1cnnn1", "anion": "[O-]COCn1cnnn1", "electron_affinity_kcal_per_mol": 77.5}
{"radical": "C=CCN[CH]S(C)(=O)=O", "anion": "C=CCN[CH-]S(C)(=O)=O", "electron_affinity_kcal_per_mol": 34.0}
{"radical": "[CH2]S(=O)(=O)CNCC=C", "anion": "C=CCNCS([CH2-])(=O)=O", "electron_affinity_kcal_per_mol": 56.3}